Computed torsional energies of CS(=O)(=O)CCC#N (isolated molecules, the rest relaxed at each angle, atoms numbered as in the SMILES, hydrogens last, machine-learned potential, ±0.4 kJ/mol)

| C1-S2-C5-C6 angle (degrees) | energy (kJ/mol) |
| --- | --- |
| 0 | 25 |
| 15 | 22 |
| 30 | 16 |
| 45 | 9 |
| 60 | 5 |
| 75 | 4 |
| 90 | 6 |
| 105 | 9 |
| 120 | 11 |
| 135 | 9 |
| 150 | 5 |
| 165 | 1 |
| 180 | 0 |
| 195 | 1 |
| 210 | 5 |
| 225 | 9 |
| 240 | 11 |
| 255 | 9 |
| 270 | 6 |
| 285 | 4 |
| 300 | 5 |
| 315 | 9 |
| 330 | 16 |
| 345 | 22 |